Bonds broken and formed, calculated (isolated molecules, 298.15 K, bond dissociation enthalpies in kJ/mol, from a machine-learned potential, ±2 kJ/mol)

Cc1cccc(Cl)c1C=O + bromine (BrBr) -> O=Cc1c(Cl)cccc1Br + bromomethane (CBr); broken C-C in Cc1cccc(Cl)c1C=O 435.0, Br-Br in bromine (BrBr) 192.5; formed C-Br in O=Cc1c(Cl)cccc1Br 326.9, C-Br in bromomethane (CBr) 293.5; ΔH 627.5 - 620.4 = 7.1 kJ/mol